Geometry of NC(=O)c1ccc2nncnc2c1, C8H6N4O, calculated (gas phase, Å, at the energy minimum):

Rotational constants (GHz): 2.293, 0.499, 0.413

19
NC(=O)c1ccc2nncnc2c1
H -0.78 0.44 2.92
N -2.36 -1.15 1.61
H -3.31 -2.80 -1.01
C -0.47 0.28 1.90
N -3.07 -1.93 0.85
N 2.43 1.44 -1.79
H 1.28 1.51 1.98
H 3.21 1.99 -2.11
N -1.62 -1.62 -1.04
C 0.65 0.87 1.38
H 1.65 1.33 -2.41
C -2.67 -2.14 -0.44
C -0.88 -0.81 -0.26
C 1.02 0.65 0.03
C -1.25 -0.57 1.08
C 0.28 -0.18 -0.78
C 2.27 1.34 -0.45
H 0.56 -0.41 -1.80
O 3.09 1.76 0.34